Calculated effects of one substituent (gas phase, 298.15 K, machine-learned potential, ±0.02 eV):

**Bond dissociation enthalpy**

substituent,molecule,product,bond dissociation enthalpy (eV)
dimethylamino,CC(C#N)CN(C)C,[CH2]C(C#N)CN(C)C + [H],4.461
amino,CC(C#N)CN,[CH2]C(C#N)CN + [H],4.461
hydroxy,CC(C#N)CO,[CH2]C(C#N)CO + [H],4.463
acetamido,CC(=O)NCC(C)C#N,[CH2]C(C#N)CNC(C)=O + [H],4.464
cyclopropyl,CC(C#N)CC1CC1,[CH2]C(C#N)CC1CC1 + [H],4.466
acetyl,CC(=O)CC(C)C#N,[CH2]C(C#N)CC(C)=O + [H],4.466
hydroxymethyl,CC(C#N)CCO,[CH2]C(C#N)CCO + [H],4.467
benzyl,CC(C#N)CCc1ccccc1,[CH2]C(C#N)CCc1ccccc1 + [H],4.467
ethyl,CCCC(C)C#N,[CH2]C(C#N)CCC + [H],4.467
mercapto,CC(C#N)CS,[CH2]C(C#N)CS + [H],4.468
tert-butyl,CC(C#N)CC(C)(C)C,[CH2]C(C#N)CC(C)(C)C + [H],4.468
carbamoyl,CC(C#N)CC(N)=O,[CH2]C(C#N)CC(N)=O + [H],4.469
methylthio,CSCC(C)C#N,[CH2]C(C#N)CSC + [H],4.469
methyl,CCC(C)C#N,[CH2]C(C#N)CC + [H],4.469
acetoxy,CC(=O)OCC(C)C#N,[CH2]C(C#N)COC(C)=O + [H],4.470
formyl,CC(C#N)CC=O,[CH2]C(C#N)CC=O + [H],4.470
phenyl,CC(C#N)Cc1ccccc1,[CH2]C(C#N)Cc1ccccc1 + [H],4.471
vinyl,C=CCC(C)C#N,[CH2]C(C#N)CC=C + [H],4.473
H,CC(C)C#N,[CH2]C(C)C#N + [H],4.473
methoxy,COCC(C)C#N,[CH2]C(C#N)COC + [H],4.473
methoxycarbonyl,COC(=O)CC(C)C#N,[CH2]C(C#N)CC(=O)OC + [H],4.474
carboxy,CC(C#N)CC(=O)O,[CH2]C(C#N)CC(=O)O + [H],4.475
ethynyl,C#CCC(C)C#N,C#CCC([CH2])C#N + [H],4.477
fluoro,CC(C#N)CF,[CH2]C(C#N)CF + [H],4.482
methylsulfonyl,CC(C#N)CS(C)(=O)=O,[CH2]C(C#N)CS(C)(=O)=O + [H],4.484
chloro,CC(C#N)CCl,[CH2]C(C#N)CCl + [H],4.484
aminomethyl,CC(C#N)CCN,[CH2]C(C#N)CCN + [H],4.484
bromo,CC(C#N)CBr,[CH2]C(C#N)CBr + [H],4.486
trifluoromethyl,CC(C#N)CC(F)(F)F,[CH2]C(C#N)CC(F)(F)F + [H],4.488
isopropyl,CC(C)CC(C)C#N,[CH2]C(C#N)CC(C)C + [H],4.489
cyano,CC(C#N)CC#N,[CH2]C(C#N)CC#N + [H],4.490
nitro,CC(C#N)C[N+](=O)[O-],[CH2]C(C#N)C[N+](=O)[O-] + [H],4.492

substituent,molecule,product,bond dissociation enthalpy (eV)
methoxy,COCOC(=O)C(O)Cc1ccccc1,COCO[C]=O + O[CH]Cc1ccccc1,3.863
dimethylamino,CN(C)COC(=O)C(O)Cc1ccccc1,CN(C)CO[C]=O + O[CH]Cc1ccccc1,3.875
amino,NCOC(=O)C(O)Cc1ccccc1,NCO[C]=O + O[CH]Cc1ccccc1,3.886
mercapto,O=C(OCS)C(O)Cc1ccccc1,O=[C]OCS + O[CH]Cc1ccccc1,3.893
acetoxy,CC(=O)OCOC(=O)C(O)Cc1ccccc1,CC(=O)OCO[C]=O + O[CH]Cc1ccccc1,3.915
fluoro,O=C(OCF)C(O)Cc1ccccc1,O=[C]OCF + O[CH]Cc1ccccc1,3.916
tert-butyl,CC(C)(C)COC(=O)C(O)Cc1ccccc1,CC(C)(C)CO[C]=O + O[CH]Cc1ccccc1,3.926
methylthio,CSCOC(=O)C(O)Cc1ccccc1,CSCO[C]=O + O[CH]Cc1ccccc1,3.928
aminomethyl,NCCOC(=O)C(O)Cc1ccccc1,NCCO[C]=O + O[CH]Cc1ccccc1,3.929
methyl,CCOC(=O)C(O)Cc1ccccc1,CCO[C]=O + O[CH]Cc1ccccc1,3.936
H,COC(=O)C(O)Cc1ccccc1,CO[C]=O + O[CH]Cc1ccccc1,3.941
ethynyl,C#CCOC(=O)C(O)Cc1ccccc1,C#CCO[C]=O + O[CH]Cc1ccccc1,3.942
cyclopropyl,O=C(OCC1CC1)C(O)Cc1ccccc1,O=[C]OCC1CC1 + O[CH]Cc1ccccc1,3.946
chloro,O=C(OCCl)C(O)Cc1ccccc1,O=[C]OCCl + O[CH]Cc1ccccc1,3.949
vinyl,C=CCOC(=O)C(O)Cc1ccccc1,C=CCO[C]=O + O[CH]Cc1ccccc1,3.950
ethyl,CCCOC(=O)C(O)Cc1ccccc1,CCCO[C]=O + O[CH]Cc1ccccc1,3.950
isopropyl,CC(C)COC(=O)C(O)Cc1ccccc1,CC(C)CO[C]=O + O[CH]Cc1ccccc1,3.951
bromo,O=C(OCBr)C(O)Cc1ccccc1,O=[C]OCBr + O[CH]Cc1ccccc1,3.960
acetamido,CC(=O)NCOC(=O)C(O)Cc1ccccc1,CC(=O)NCO[C]=O + O[CH]Cc1ccccc1,3.963
hydroxymethyl,O=C(OCCO)C(O)Cc1ccccc1,O=[C]OCCO + O[CH]Cc1ccccc1,3.974
methoxycarbonyl,COC(=O)COC(=O)C(O)Cc1ccccc1,COC(=O)CO[C]=O + O[CH]Cc1ccccc1,3.981
hydroxy,O=C(OCO)C(O)Cc1ccccc1,O=[C]OCO + O[CH]Cc1ccccc1,3.982
acetyl,CC(=O)COC(=O)C(O)Cc1ccccc1,CC(=O)CO[C]=O + O[CH]Cc1ccccc1,3.995
formyl,O=CCOC(=O)C(O)Cc1ccccc1,O=[C]OCC=O + O[CH]Cc1ccccc1,3.997
carboxy,O=C(O)COC(=O)C(O)Cc1ccccc1,O=[C]OCC(=O)O + O[CH]Cc1ccccc1,3.997
methylsulfonyl,CS(=O)(=O)COC(=O)C(O)Cc1ccccc1,CS(=O)(=O)CO[C]=O + O[CH]Cc1ccccc1,3.998
carbamoyl,NC(=O)COC(=O)C(O)Cc1ccccc1,NC(=O)CO[C]=O + O[CH]Cc1ccccc1,4.002
trifluoromethyl,O=C(OCC(F)(F)F)C(O)Cc1ccccc1,O=[C]OCC(F)(F)F + O[CH]Cc1ccccc1,4.009
cyano,N#CCOC(=O)C(O)Cc1ccccc1,N#CCO[C]=O + O[CH]Cc1ccccc1,4.012
nitro,O=C(OC[N+](=O)[O-])C(O)Cc1ccccc1,O=[C]OC[N+](=O)[O-] + O[CH]Cc1ccccc1,4.048

**Cleavage of the disulfide with hydrogen with [H][H]**

substituent,molecule,product,reaction enthalpy (eV)
methylsulfonyl,CS(=O)(=O)CSSCCF,CS(=O)(=O)CS + FCCS,-0.300
formyl,O=CCSSCCF,FCCS + O=CCS,-0.225
acetyl,CC(=O)CSSCCF,CC(=O)CS + FCCS,-0.221
tert-butyl,CC(C)(C)CSSCCF,CC(C)(C)CS + FCCS,-0.213
H,CSSCCF,CS + FCCS,-0.206
chloro,FCCSSCCl,FCCS + SCCl,-0.196